Reaction energies, computed (isolated molecules, 298.15 K, ±1.7 to 3 kJ/mol)

| reaction | heat of reaction (kJ/mol) | Gibbs energy of reaction (kJ/mol) |
| --- | --- | --- |
| NC(Cc1cccs1)OC(F)(F)F + chlorine (ClCl) → NC(Cc1ccc(Cl)s1)OC(F)(F)F + hydrogen chloride (Cl) | -106 | -104 |
| NC(Cc1cccs1)OC(F)(F)F + methane (C) → 2-ethylthiophene (CCc1cccs1) + NCOC(F)(F)F | 33 | 18 |
| NC(Cc1cccs1)OC(F)(F)F + chlorine (ClCl) → NC(Cc1cc(Cl)cs1)OC(F)(F)F + hydrogen chloride (Cl) | -115 | -112 |
| NC(Cc1cccs1)OC(F)(F)F + chlorine (ClCl) → NC(Cl)(Cc1cccs1)OC(F)(F)F + hydrogen chloride (Cl) | -105 | -101 |
| NC(Cl)CC(F)F + methane (C) → CCC(F)F + NCCl | 22 | 12 |
| NC(Cl)CC(F)F + water (O) → NC(O)CC(F)F + hydrogen chloride (Cl) | 14 | 16 |
| NC(Cl)CC(F)F + chlorine (ClCl) → NC(Cl)(Cl)CC(F)F + hydrogen chloride (Cl) | -108 | -104 |
| NC(Cl)CC(F)F + chlorine (ClCl) → NC(Cl)C(Cl)C(F)F + hydrogen chloride (Cl) | -98 | -94 |
| NC(Cl)CO + chlorine (ClCl) → NC(Cl)(Cl)CO + hydrogen chloride (Cl) | -115 | -112 |
| NC(Cl)CO → NC(Cl)C=O + hydrogen ([H][H]) | 92 | 54 |
| NC(Cl)CO + water (O) → NC(O)CO + hydrogen chloride (Cl) | 20 | 23 |
| NC(Cl)CO + chlorine (ClCl) → NC(Cl)C(O)Cl + hydrogen chloride (Cl) | -136 | -132 |